A relaxed molecule, calculated positions (bohr). Atoms in the order of the SMILES, hydrogens last

NC(=O)COC(=O)CS

N1: at (-0.496, -2.971, 2.332)
C2: at (-2.760, -2.685, 1.196)
O3: at (-4.396, -4.294, 1.142)
C4: at (-3.248, -0.157, -0.071)
O5: at (-1.178, 1.570, 0.160)
C6: at (0.527, 1.532, -1.732)
O7: at (0.331, 0.301, -3.627)
C8: at (2.768, 3.151, -1.084)
S9: at (4.921, 1.363, 0.903)
H10: at (-0.139, -4.624, 3.186)
H11: at (0.792, -1.576, 2.394)
H12: at (-3.682, -0.501, -2.046)
H13: at (-4.849, 0.730, 0.857)
H14: at (3.714, 3.753, -2.799)
H15: at (2.198, 4.777, 0.033)
H16: at (5.496, -0.371, -0.847)

Bonds of each atom but hydrogen, with their lengths:
N1: C2 2.549, H10 1.895, H11 1.900
C2: N1 2.549, O3 2.295, C4 2.870
O3: C2 2.295
C4: C2 2.870, O5 2.706, H12 2.051, H13 2.052
O5: C4 2.706, C6 2.547
C6: O5 2.547, O7 2.268, C8 2.840
O7: C6 2.268
C8: C6 2.840, S9 3.432, H14 2.049, H15 2.053
S9: C8 3.432, H16 2.530

Angles: N1–C2–O3 124°, N1–C2–C4 117°, O3–C2–C4 119°, C2–C4–O5 113°, C4–O5–C6 116°, O5–C6–O7 125°, O5–C6–C8 111°, O7–C6–C8 125°, C6–C8–S9 109°